**Calculated conformers (gas phase, atoms numbered as in the SMILES, hydrogens last, ±0.1 kcal/mol)**

**C[Si](C)(C)OB(O)[C@@]1(Br)SC[C@@H]2NCO[C@@H]21**

conformer	shape	energy above the lowest (kcal/mol)
1	C1-Si2-O5-B6 -179°; Si2-O5-B6-O7 2°; O5-B6-O7-H26 -178°; O5-B6-C8-Br9 169°	0.00
2	C1-Si2-O5-B6 -179°; Si2-O5-B6-O7 -3°; O5-B6-O7-H26 -176°; O5-B6-C8-Br9 159°	0.20

**CP(C)C[C@@](N)(C#N)[N+](=O)[O-]**

conformer	shape	energy above the lowest (kcal/mol)
1	C1-P2-C4-C5 92°; P2-C4-C5-N6 57°; C4-C5-N6-H20 -53°; C4-C5-N9-O10 111°	0.00
2	C1-P2-C4-C5 -105°; P2-C4-C5-N6 54°; C4-C5-N6-H20 179°; C4-C5-N9-O10 132°	1.64
3	C1-P2-C4-C5 90°; P2-C4-C5-N6 -63°; C4-C5-N6-H20 -60°; C4-C5-N9-O10 -73°	1.75
4	C1-P2-C4-C5 -167°; P2-C4-C5-N6 -40°; C4-C5-N6-H20 -47°; C4-C5-N9-O10 109°	2.12
5	C1-P2-C4-C5 -66°; P2-C4-C5-N6 173°; C4-C5-N6-H20 -60°; C4-C5-N9-O10 -107°	3.66

**CN(C)CCC#N**

conformer	shape	energy above the lowest (kcal/mol)
1	C1-N2-C4-C5 167°; N2-C4-C5-C6 -175°	0.00
2	C1-N2-C4-C5 165°; N2-C4-C5-C6 -61°	0.53
3	C1-N2-C4-C5 171°; N2-C4-C5-C6 85°	0.69
4	C1-N2-C4-C5 65°; N2-C4-C5-C6 -179°	0.94
5	C1-N2-C4-C5 -65°; N2-C4-C5-C6 78°	1.53

**Nc1ccc(C[C@@H](CCO)C(=O)O)cc1**

conformer	shape	energy above the lowest (kcal/mol)
1	H16-N1-C2-C3 -27°; C4-C5-C6-C7 74°; C5-C6-C7-C8 67°; C6-C7-C8-C9 -169°; C7-C8-C9-O10 -71°; hydrogen bond O10-H···O12 2.13 Å	0.00
2	H16-N1-C2-C3 156°; C4-C5-C6-C7 90°; C5-C6-C7-C8 -65°; C6-C7-C8-C9 -174°; C7-C8-C9-O10 -96°; hydrogen bond O10-H···O12 1.92 Å	0.42
3	H16-N1-C2-C3 -27°; C4-C5-C6-C7 97°; C5-C6-C7-C8 -179°; C6-C7-C8-C9 -175°; C7-C8-C9-O10 61°	0.52
4	H16-N1-C2-C3 28°; C4-C5-C6-C7 69°; C5-C6-C7-C8 63°; C6-C7-C8-C9 -131°; C7-C8-C9-O10 -61°; hydrogen bond O13-H···O10 1.79 Å	0.74
5	H16-N1-C2-C3 27°; C4-C5-C6-C7 -104°; C5-C6-C7-C8 65°; C6-C7-C8-C9 -164°; C7-C8-C9-O10 -59°	0.94